Electron affinities of radicals (calculated, isolated molecules, 298.15 K, ±0.5 kcal/mol)

radical: anion, electron affinity (kcal/mol)
- [NH]c1ccc(Cc2ccccc2)nn1: [NH-]c1ccc(Cc2ccccc2)nn1, 53.9
- [NH]c1ccc(Cl)nn1: [NH-]c1ccc(Cl)nn1, 59.9
- [NH]c1ccc(F)nn1: [NH-]c1ccc(F)nn1, 56.1
- [NH]c1ccc(N)nn1: [NH-]c1ccc(N)nn1, 43.9
- [NH]c1ccc(S)nn1: [NH-]c1ccc(S)nn1, 55.0
- Nc1ccc([S])nn1: Nc1ccc([S-])nn1, 59.1
- [NH]c1cccnn1: [NH-]c1cccnn1, 53.3